Enthalpies of isomers, calculated (isolated molecules, 298.15 K)

C12H11ClF2O (±0.03 eV)

isomer: ΔH relative to the lowest isomer listed (eV)
C=CO[C@@H](/C=C/C(F)F)c1ccc(Cl)cc1: 0.085
C=CO[C@@H](/C=C/c1ccc(Cl)cc1)C(F)F: 0.000
C=C[C@@H](O/C=C/c1ccc(Cl)cc1)C(F)F: 0.033

C13H21NO2S (±0.03 eV)

CC(=O)[C@@H]1CCC[C@@H](S)[C@H]1NC(=O)C1CCC1: 0.049
C[C@@H]1NC[C@@H](C#CC2CCC2)C[C@@H]1S(C)(=O)=O: 2.741
CC(C)(C)CS(=O)(=O)NCCc1ccccc1: 0.000
CC(C)(C=O)[C@@]12CSCC[C@@H]1[C@H]1OCC[C@H]1N2: 0.691

C8H10ClF3 (±0.01 eV)

FC(F)[C@@]1(F)[C@H](Cl)CC[C@@H]2C[C@H]21: 1.325
FC(F)[C@@]1(F)[C@@H]2C[C@H]2CC[C@@H]1Cl: 1.372
FC(F)[C@@]1(F)[C@@H]2C[C@@H]2CC[C@@H]1Cl: 0.000
FC(F)[C@@]1(F)[C@@H](Cl)CC[C@@H]2C[C@@H]21: 0.029